Conformers, calculated (isolated molecules, atoms numbered as in the SMILES, hydrogens last, ±0.1 kcal/mol):

CCc1c[nH]c2cc(C(=O)OC)ccc12

conformer	shape	relative energy (kcal/mol)
1	C1-C2-C3-C4 -107°; C7-C8-C9-O10 0°; C8-C9-O11-C12 180°	0.00
2	C1-C2-C3-C4 -6°; C7-C8-C9-O10 0°; C8-C9-O11-C12 -180°	0.05
3	C1-C2-C3-C4 -107°; C7-C8-C9-O10 -179°; C8-C9-O11-C12 -180°	0.19
4	C1-C2-C3-C4 1°; C7-C8-C9-O10 180°; C8-C9-O11-C12 -180°	0.20

CCc1c[nH]c2cc(C(C)(C)C)ccc12

conformer	shape	relative energy (kcal/mol)
1	C1-C2-C3-C4 -109°; C7-C8-C9-C10 -122°	0.00
2	C1-C2-C3-C4 0°; C7-C8-C9-C10 -119°	0.04
3	C1-C2-C3-C4 108°; C7-C8-C9-C10 177°	0.60
4	C1-C2-C3-C4 1°; C7-C8-C9-C10 -178°	0.62

CCc1c[nH]c2cc(C(C)=O)ccc12

conformer	shape	relative energy (kcal/mol)
1	C1-C2-C3-C4 -108°; C7-C8-C9-C10 180°	0.00
2	C1-C2-C3-C4 -109°; C7-C8-C9-C10 -1°	0.53
3	C1-C2-C3-C4 0°; C7-C8-C9-C10 -1°	0.55

CCc1c[nH]c2cc(C(F)(F)F)ccc12

conformer	shape	relative energy (kcal/mol)
1	C1-C2-C3-C4 -107°; C7-C8-C9-F10 137°	0.00
2	C1-C2-C3-C4 -109°; C7-C8-C9-F10 -17°	0.00
3	C1-C2-C3-C4 2°; C7-C8-C9-F10 -26°	0.06